**Proton affinities (calculated, isolated molecules, 298.15 K, ±0.5 kcal/mol)**

**COC(=O)c1cccc(C(=O)CS)c1**

ion formed: atom; proton affinity (kcal/mol)
COC(=O)c1cccc(C(=[OH+])CS)c1: O; 208.0
COC(=[OH+])c1cccc(C(=O)CS)c1: O; 201.3
COC(=O)c1cccc(C(=O)C[SH2+])c1: S; 193.2
C[OH+]C(=O)c1cccc(C(=O)CS)c1: O; 179.2

**C=CC=C(C(=O)C=O)c1cccs1**

C=CC=C(C(=[OH+])C=O)c1cccs1: O; 206.2
C=CC=C(C(=O)C=[OH+])c1cccs1: O; 191.2

**O=Cc1cocc1C1CC1**

[OH+]=Cc1cocc1C1CC1: O; 206.0

**CC(C)C(N)C(=O)NCN**

CC(C)C(N)C(=[OH+])NCN: O; 227.1
CC(C)C(N)C(=O)NC[NH3+]: N; 225.5
CC(C)C([NH3+])C(=O)NCN: N; 225.5

**CS(=O)(=O)OCCC(=O)O**

CS(=O)(=O)OCCC(O)=[OH+]: O; 204.0

**NCNc1cccc(S)c1**

NC[NH2+]c1cccc(S)c1: N; 221.2
[NH3+]CNc1cccc(S)c1: N; 218.5
NCNc1cccc([SH2+])c1: S; 196.4

**CCCOC(=O)C(N)c1ccccc1**

CCCOC(=O)C([NH3+])c1ccccc1: N; 223.8
CCCOC(=[OH+])C(N)c1ccccc1: O; 215.0